**Calculated geometry and vibrations (gas phase, Å, at the energy minimum)**

**C=C/C=C\C(=O)Cl, C5H5ClO**

Frequencies (harmonic, cm-1): 35, 128, 160, 280, 306, 336, 450, 574, 589, 724, 824, 828, 932, 956, 1001, 1022, 1046, 1164, 1270, 1318, 1400, 1474, 1620, 1675, 1809, 3149, 3153, 3222, 3227, 3250
Zero-point energy: 226.8 kJ/mol
Entropy at 298.15 K (vibrations below 60 cm^-1 counted as 60): 358.4 J/(mol K)
Rotational constants (GHz): 7.760, 0.976, 0.867

12
C5H5ClO
H 0.63 -1.03 0.95
H -0.61 2.21 -0.75
C -0.21 1.39 -0.18
Cl 0.51 3.53 1.29
H -0.93 -0.01 -1.53
H 0.19 -3.21 -0.07
O 1.05 1.04 1.84
C 0.51 1.75 1.04
C 0.09 -1.10 0.02
C -0.38 0.12 -0.61
C -0.15 -2.30 -0.53
H -0.70 -2.38 -1.47

**C=C/C=C/C(=O)F, C5H5FO**

Frequencies (harmonic, cm-1): 79, 138, 178, 210, 325, 402, 556, 614, 660, 746, 868, 891, 950, 968, 987, 1039, 1183, 1252, 1278, 1319, 1327, 1457, 1643, 1692, 1859, 3154, 3171, 3186, 3206, 3252
Zero-point energy: 230.8 kJ/mol
Entropy at 298.15 K (vibrations below 60 cm^-1 counted as 60): 348.6 J/(mol K)
Rotational constants (GHz): 9.108, 1.197, 1.058

12
C5H5FO
F -1.46 -1.16 -2.14
C -0.65 0.65 -0.87
H -0.08 -1.25 -0.20
C -1.44 0.19 -2.02
C -0.01 -0.19 -0.04
H 1.34 -1.64 1.77
C 1.39 -0.57 1.92
O -2.03 0.86 -2.80
H 0.83 1.34 1.26
H 1.97 -0.22 2.76
H -0.62 1.72 -0.75
C 0.77 0.27 1.10

**C=C/C=C\C(=O)N(C)C, C7H11NO**

Frequencies (harmonic, cm-1): 35, 72, 99, 121, 130, 171, 218, 259, 329, 367, 401, 440, 569, 602, 671, 759, 827, 855, 937, 940, 995, 998, 1042, 1085, 1132, 1152, 1168, 1175, 1266, 1308, 1314, 1391, 1431, 1443, 1473, 1486, 1494, 1504, 1516, 1550, 1633, 1685, 1704, 3020, 3025, 3079, 3097, 3144, 3145, 3172, 3173, 3191, 3213, 3243
Zero-point energy: 444.1 kJ/mol
Entropy at 298.15 K (vibrations below 60 cm^-1 counted as 60): 422.0 J/(mol K)
Rotational constants (GHz): 3.808, 0.839, 0.733

20
C7H11NO
C 1.14 -0.97 1.35
H -1.10 1.87 -3.05
N -0.40 0.62 -1.55
H -2.20 1.72 -1.66
C 0.75 -0.94 3.75
H -0.71 2.67 -1.51
C 0.17 0.64 -0.31
C 0.97 -0.55 0.08
H 0.30 -0.53 4.64
C -1.15 1.79 -1.97
H 1.48 -1.09 -0.71
H -0.09 0.47 2.42
C -0.67 -0.58 -2.30
O 0.07 1.62 0.42
H -0.35 -0.46 -3.34
C 0.53 -0.41 2.54
H -1.75 -0.79 -2.31
H 1.39 -1.81 3.87
H -0.16 -1.44 -1.87
H 1.77 -1.84 1.50